Computed bonds broken and formed (isolated molecules, 298.15 K, bond dissociation enthalpies in kJ/mol, from a machine-learned potential, ±2 kJ/mol)

CC(=O)CCC(=S)OCC#N + methane (C) -> COC(=S)CCC(C)=O + acetonitrile (CC#N); broken O-C in CC(=O)CCC(=S)OCC#N 216.4, C-H in methane (C) 438.0; formed O-C in COC(=S)CCC(C)=O 264.7, C-H in acetonitrile (CC#N) 403.1; ΔH 654.4 - 667.8 = -13.4 kJ/mol

CC(=O)CCOC(C)=S + chloromethane (CCl) -> COCCC(C)=O + CC(=S)Cl; broken O-C in CC(=O)CCOC(C)=S 400.2, C-Cl in chloromethane (CCl) 349.7; formed O-C in COCCC(C)=O 352.1, C-Cl in CC(=S)Cl 332.3; ΔH 749.9 - 684.4 = 65.5 kJ/mol